A distorted molecule: computed positions (nm) and forces (kJ/mol/nm, ±9); atoms in the order of the SMILES, hydrogens last

**O=C(/C=C/C1CC1)OCCc1ccccc1**

Energy above the relaxed shape: 15.4 kJ/mol

32
positions, forces
O 0.2149 -0.2572 0.0825 -18 -18 -10
C 0.1566 -0.1882 0.0021 -11 -43 11
C 0.0461 -0.2364 -0.0822 -7 -20 5
C -0.0326 -0.1547 -0.1533 4 -8 -5
C -0.1479 -0.1979 -0.2324 27 21 10
C -0.1786 -0.1237 -0.3605 1 13 22
C -0.2663 -0.1043 -0.2413 -23 0 -10
O 0.1843 -0.0579 -0.0178 127 37 74
C 0.2766 0.0010 0.0745 1755 -1457 285
C 0.2087 0.0321 0.2073 52 -85 -4
C 0.0868 0.1182 0.1896 14 9 -14
C 0.0974 0.2572 0.1853 -14 4 -11
C -0.0147 0.3366 0.1631 10 29 10
C -0.1392 0.2777 0.1445 0 -13 -1
C -0.1511 0.1391 0.1489 16 4 1
C -0.0388 0.0603 0.1714 -9 -15 0
H 0.0290 -0.3431 -0.0779 2 20 0
H -0.0115 -0.0483 -0.1517 -5 2 -6
H -0.1693 -0.3038 -0.2314 -6 -15 -1
H -0.2166 -0.1820 -0.4429 -3 -7 -16
H -0.1117 -0.0435 -0.3879 -1 0 -1
H -0.2587 -0.0110 -0.1875 -1 -3 3
H -0.3646 -0.1489 -0.2422 10 -2 0
H 0.3696 -0.0726 0.0905 -1981 1582 -339
H 0.3094 0.0923 0.0255 64 -32 -11
H 0.1822 -0.0618 0.2557 1 2 4
H 0.2819 0.0822 0.2709 4 11 4
H 0.1941 0.3038 0.1999 5 -2 2
H -0.0048 0.4443 0.1609 -1 -25 -6
H -0.2264 0.3392 0.1275 -7 9 -2
H -0.2476 0.0925 0.1350 -4 -1 5
H -0.0485 -0.0475 0.1750 -3 3 -2